# Calculated reaction enthalpies from bond strengths (gas phase, 298.15 K, bond dissociation enthalpies in kJ/mol, machine-learned potential, ±2 kJ/mol)

COCNC(=O)NCC=O + hydrogen ([H][H]) -> NC(=O)NCC=O + dimethyl ether (COC); broken N-C in COCNC(=O)NCC=O 386.6, H-H in hydrogen ([H][H]) 435.4; formed N-H in NC(=O)NCC=O 453.6, C-H in dimethyl ether (COC) 402.0; ΔH 822.0 - 855.6 = -33.6 kJ/mol